Calculated reaction energies (isolated molecules, 298.15 K, ±0.6 kcal/mol):

reaction                                    reaction enthalpy (kcal/mol)  Gibbs energy of reaction (kcal/mol)
O=CC1CCN(O)CC1 + C -> C=O + CC1CCN(O)CC1    9.7                           8.7
NCCCCOO + [H][H] -> NCCCCO + O              -78.5                         -79.2
C#CCC(C)CCN + C -> C#CCC(C)CC + CN          4.4                           2.4
O=C=CC=CC1CCC1 + Cl -> O=C=CC(Cl)CC1CCC1    -11.1                         -0.4
C=CC1CCCC1C=O + O -> O=CC1CCCC1CCO          -11.1                         1.2
CC(C)(C)CNCS + ClCl -> CC(C)(CCl)CNCS + Cl  -29.3                         -28.5